A molecule relaxed and distorted: calculated positions (Å); atoms in the order of the SMILES, hydrogens last

NC(=O)COCC1CCC1

0.241 eV higher:
atom x y z
N1 -2.670 -1.453 -0.545
C2 -1.931 -2.551 -0.284
O3 -2.351 -3.691 -0.335
C4 -0.491 -2.282 0.103
O5 -0.203 -0.905 0.060
C6 1.184 -0.674 0.402
C7 1.392 0.848 0.336
C8 1.106 1.558 -1.006
C9 0.616 2.780 -0.198
C10 0.432 1.847 1.020
H11 -3.627 -1.570 -0.820
H12 -2.248 -0.545 -0.501
H13 0.147 -2.842 -0.587
H14 -0.338 -2.688 1.108
H15 1.280 -0.965 1.488
H16 1.821 -1.190 -0.187
H17 2.420 1.039 0.650
H18 0.284 1.071 -1.527
H19 1.938 1.698 -1.694
H20 -0.258 3.313 -0.564
H21 1.423 3.493 -0.032
H22 0.707 2.224 2.002
H23 -0.577 1.441 1.058

Relaxed:
atom x y z
N1 -2.670 -1.453 -0.545
C2 -1.931 -2.551 -0.284
O3 -2.351 -3.691 -0.335
C4 -0.491 -2.282 0.103
O5 -0.203 -0.905 0.060
C6 1.129 -0.630 0.454
C7 1.392 0.848 0.336
C8 1.106 1.558 -1.006
C9 0.616 2.780 -0.198
C10 0.432 1.847 1.020
H11 -3.627 -1.570 -0.820
H12 -2.248 -0.545 -0.501
H13 0.147 -2.842 -0.587
H14 -0.338 -2.688 1.108
H15 1.280 -0.965 1.488
H16 1.821 -1.190 -0.187
H17 2.420 1.039 0.650
H18 0.284 1.071 -1.527
H19 1.938 1.698 -1.694
H20 -0.258 3.313 -0.564
H21 1.423 3.493 -0.032
H22 0.707 2.224 2.002
H23 -0.577 1.441 1.058